**Computed conformers of Cc1nnc2c(NN)cccc2c1/C=N/O (isolated molecules, atoms numbered as in the SMILES, hydrogens last, from a machine-learned potential, ±0.4 kJ/mol)**

conformer: shape, energy above the lowest (kJ/mol)
- 1: C5-C6-N7-N8 -162°; C6-N7-N8-H21 -78°; C12-C13-C14-N15 -11°; C14-N15-O16-H27 179°, 0.00
- 2: C5-C6-N7-N8 163°; C6-N7-N8-H21 78°; C12-C13-C14-N15 149°; C14-N15-O16-H27 179°, 0.87
- 3: C5-C6-N7-N8 -161°; C6-N7-N8-H21 -143°; C12-C13-C14-N15 -2°; C14-N15-O16-H27 -180°, 1.33
- 4: C5-C6-N7-N8 -161°; C6-N7-N8-H21 -142°; C12-C13-C14-N15 -150°; C14-N15-O16-H27 -179°, 1.85